Enthalpies of isomers (computed, gas phase, 298.15 K, from a machine-learned potential, ±0.3 kcal/mol):

C10H16N2

isomer,enthalpy above the lowest of these (kcal/mol)
C#C[C@@H]1CNC[C@@]2(N)CCC[C@@H]12,48.0
C=C[C@@H](CN)C[C@@H](C=C)CC#N,42.9
C=CCc1cc(C(C)(C)C)[nH]n1,26.6
Cc1cccc(C(C)(C)NN)c1,25.9
CC(C)c1cnnc(C(C)C)c1,25.6
CN(C)CCc1cccc(N)c1,16.6
CC(C)(C)c1ccncc1CN,13.9
Cc1ccc(C(CN)CN)cc1,8.8
CC(C)(C)c1ccc(CN)cn1,6.7
CC(C)(C)c1cc(CN)ccn1,6.3
CCc1ncc(C(C)(C)C)cn1,3.9
CC(C)[C@@H](N)c1ccccc1N,0.0

C16H11BrN2OS

isomer,enthalpy above the lowest of these (kcal/mol)
Oc1nnc2c(/C=C\c3ccccc3)cc(Br)cc2c1S,2.8
Oc1nnc2c(/C=C/c3ccccc3)cc(Br)cc2c1S,0.0

C16H26N6O

isomer,enthalpy above the lowest of these (kcal/mol)
CC(=O)c1cc(NN)c(/N=N/[C@@]23CCCCN[C@@H]2CCCC3)[nH]1,1.9
CC(=O)c1cc(NN)c(/N=N/[C@@]23CCCCN[C@H]2CCCC3)[nH]1,0.0

C14H18F3N3O

isomer,enthalpy above the lowest of these (kcal/mol)
NC(=O)[C@@H]1C[C@@H](C(F)(F)F)CCC[C@@H]1/C=C\c1cn[nH]c1,3.1
NC(=O)[C@@H]1C[C@@H](C(F)(F)F)CCC[C@@H]1/C=C/c1cn[nH]c1,2.0
NC(=O)[C@@H]1C[C@H](C(F)(F)F)CCC[C@@H]1/C=C/c1cn[nH]c1,1.1
NC(=O)[C@@H]1C[C@@H](C(F)(F)F)CCC[C@H]1/C=C/c1cn[nH]c1,0.0